## Computed electron affinities of radicals (gas phase, 298.15 K, ±0.6 kcal/mol)

radical	anion	electron affinity (kcal/mol)
CC(C)c1cccc(N[CH]C#N)c1	CC(C)c1cccc(N[CH-]C#N)c1	32.8
CC(C)c1cccc(N[CH]C(=O)O)c1	CC(C)c1cccc(N[CH-]C(=O)O)c1	33.1
CC(C)C[N]c1cccc(N(C)C)c1	CC(C)C[N-]c1cccc(N(C)C)c1	38.4
CC(C)C[N]c1cccc(Cc2ccccc2)c1	CC(C)C[N-]c1cccc(Cc2ccccc2)c1	41.7
CC(C)C[N]c1cccc(S)c1	CC(C)C[N-]c1cccc(S)c1	44.7
CC(C)C[N]c1cccc(Cl)c1	CC(C)C[N-]c1cccc(Cl)c1	46.7
CC(C)C[N]c1cccc(C=O)c1	CC(C)C[N-]c1cccc(C=O)c1	49.0
CC(C)c1cccc([N]CC#N)c1	CC(C)c1cccc([N-]CC#N)c1	51.7
CC(C)CNc1cccc([S])c1	CC(C)CNc1cccc([S-])c1	52.8
CC(C)C[N]c1cccc([N+](=O)[O-])c1	CC(C)C[N-]c1cccc([N+](=O)[O-])c1	53.6
CC(C)c1cccc([N]CC(=O)O)c1	CC(C)c1cccc([N-]CC(=O)O)c1	61.3